# Conformers, calculated (isolated molecules, atoms numbered as in the SMILES, hydrogens last, from a machine-learned potential, ±0.1 kcal/mol)

## C=C[C@@H](S/C=C/C(N)=O)[C@H]1CO1

conformer: shape | relative energy (kcal/mol)
1: C1-C2-C3-S4 8°; C2-C3-S4-C5 66°; C3-S4-C5-C6 170°; C5-C6-C7-N8 -179°; C6-C7-N8-H19 -177° | 0.00
2: C1-C2-C3-S4 116°; C2-C3-S4-C5 -60°; C3-S4-C5-C6 -179°; C5-C6-C7-N8 179°; C6-C7-N8-H19 177° | 0.33
3: C1-C2-C3-S4 129°; C2-C3-S4-C5 67°; C3-S4-C5-C6 -179°; C5-C6-C7-N8 -180°; C6-C7-N8-H19 177° | 0.85
4: C1-C2-C3-S4 114°; C2-C3-S4-C5 -73°; C3-S4-C5-C6 -178°; C5-C6-C7-N8 179°; C6-C7-N8-H19 -12° | 0.94

## C=C[C@@H](S/C=C\C(N)=O)[C@H]1CO1

1: C1-C2-C3-S4 116°; C2-C3-S4-C5 -62°; C3-S4-C5-C6 -161°; C5-C6-C7-N8 17°; C6-C7-N8-H19 173° | 0.00
2: C1-C2-C3-S4 115°; C2-C3-S4-C5 -177°; C3-S4-C5-C6 -180°; C5-C6-C7-N8 2°; C6-C7-N8-H19 -178° | 1.02
3: C1-C2-C3-S4 111°; C2-C3-S4-C5 60°; C3-S4-C5-C6 127°; C5-C6-C7-N8 -18°; C6-C7-N8-H19 4° | 1.87

## CC(=O)NCC(=S)c1ccco1

1: C1-C2-N4-C5 180°; C2-N4-C5-C6 176°; N4-C5-C6-S7 1°; C5-C6-C8-C9 -179° | 0.00
2: C1-C2-N4-C5 179°; C2-N4-C5-C6 -112°; N4-C5-C6-S7 -96°; C5-C6-C8-C9 1° | 0.68
3: C1-C2-N4-C5 -177°; C2-N4-C5-C6 112°; N4-C5-C6-S7 96°; C5-C6-C8-C9 -1° | 0.70
4: C1-C2-N4-C5 180°; C2-N4-C5-C6 114°; N4-C5-C6-S7 97°; C5-C6-C8-C9 -1° | 0.70
5: C1-C2-N4-C5 -166°; C2-N4-C5-C6 99°; N4-C5-C6-S7 3°; C5-C6-C8-C9 180° | 0.77

## O/N=C/Nc1cnc(OC(F)(F)F)nn1

1: H16-O1-N2-C3 178°; N2-C3-N4-C5 0°; C3-N4-C5-C6 -1°; N7-C8-O9-C10 -180°; C8-O9-C10-F11 61° | 0.00
2: H16-O1-N2-C3 -179°; N2-C3-N4-C5 1°; C3-N4-C5-C6 1°; N7-C8-O9-C10 0°; C8-O9-C10-F11 62° | 0.20
3: H16-O1-N2-C3 -180°; N2-C3-N4-C5 -179°; C3-N4-C5-C6 -180°; N7-C8-O9-C10 -180°; C8-O9-C10-F11 61° | 0.98
4: H16-O1-N2-C3 -180°; N2-C3-N4-C5 -180°; C3-N4-C5-C6 0°; N7-C8-O9-C10 -180°; C8-O9-C10-F11 180° | 2.04

## O/N=C\Nc1cnc(OC(F)(F)F)nn1

1: H16-O1-N2-C3 179°; N2-C3-N4-C5 -180°; C3-N4-C5-C6 -180°; N7-C8-O9-C10 -179°; C8-O9-C10-F11 61° | 0.00
2: H16-O1-N2-C3 -179°; N2-C3-N4-C5 179°; C3-N4-C5-C6 -179°; N7-C8-O9-C10 -1°; C8-O9-C10-F11 62° | 0.54
3: H16-O1-N2-C3 -180°; N2-C3-N4-C5 179°; C3-N4-C5-C6 2°; N7-C8-O9-C10 179°; C8-O9-C10-F11 62° | 1.47
4: H16-O1-N2-C3 -180°; N2-C3-N4-C5 -179°; C3-N4-C5-C6 4°; N7-C8-O9-C10 0°; C8-O9-C10-F11 -180° | 1.84

## CC[C@@H]1CC[C@H](C#N)C1=O

1: C1-C2-C3-C4 58° | 0.00
2: C1-C2-C3-C4 -73° | 0.40
3: C1-C2-C3-C4 -175° | 0.55
4: C1-C2-C3-C4 55° | 0.71